# Conformers (computed, isolated molecules, atoms numbered as in the SMILES, hydrogens last, ±0.004 eV)

## C=C[C@H](C[C@@H](C=C)C1CCC1)OC(F)(F)F

| conformer | shape | relative energy (eV) |
| --- | --- | --- |
| 1 | C1-C2-C3-C4 -116°; C2-C3-C4-C5 66°; C3-C4-C5-C6 62°; C4-C5-C6-C7 -124°; C4-C5-C8-C9 172° | 0.000 |
| 2 | C1-C2-C3-C4 117°; C2-C3-C4-C5 62°; C3-C4-C5-C6 58°; C4-C5-C6-C7 -124°; C4-C5-C8-C9 67° | 0.023 |
| 3 | C1-C2-C3-C4 -117°; C2-C3-C4-C5 66°; C3-C4-C5-C6 64°; C4-C5-C6-C7 -123°; C4-C5-C8-C9 171° | 0.043 |
| 4 | C1-C2-C3-C4 116°; C2-C3-C4-C5 61°; C3-C4-C5-C6 56°; C4-C5-C6-C7 -125°; C4-C5-C8-C9 -68° | 0.071 |
| 5 | C1-C2-C3-C4 -117°; C2-C3-C4-C5 178°; C3-C4-C5-C6 173°; C4-C5-C6-C7 -119°; C4-C5-C8-C9 -63° | 0.072 |

## C=C[C@@H](C[C@@H](C=C)C1CCC1)OC(F)(F)F

| conformer | shape | relative energy (eV) |
| --- | --- | --- |
| 1 | C1-C2-C3-C4 -114°; C2-C3-C4-C5 -169°; C3-C4-C5-C6 70°; C4-C5-C6-C7 -121°; C4-C5-C8-C9 66° | 0.000 |
| 2 | C1-C2-C3-C4 -113°; C2-C3-C4-C5 -169°; C3-C4-C5-C6 68°; C4-C5-C6-C7 -122°; C4-C5-C8-C9 -67° | 0.055 |
| 3 | C1-C2-C3-C4 125°; C2-C3-C4-C5 -66°; C3-C4-C5-C6 168°; C4-C5-C6-C7 -121°; C4-C5-C8-C9 180° | 0.085 |
| 4 | C1-C2-C3-C4 6°; C2-C3-C4-C5 -172°; C3-C4-C5-C6 68°; C4-C5-C6-C7 -124°; C4-C5-C8-C9 -175° | 0.095 |
| 5 | C1-C2-C3-C4 -120°; C2-C3-C4-C5 -79°; C3-C4-C5-C6 70°; C4-C5-C6-C7 -129°; C4-C5-C8-C9 170° | 0.105 |

## NC(=O)/C=C/[C@H](O)c1ccc([N+](=O)[O-])cc1

| conformer | shape | relative energy (eV) |
| --- | --- | --- |
| 1 | H17-N1-C2-O3 1°; N1-C2-C4-C5 -179°; C4-C5-C6-O7 3°; C5-C6-O7-H22 -178°; C5-C6-C8-C9 -108° | 0.000 |
| 2 | H17-N1-C2-O3 3°; N1-C2-C4-C5 179°; C4-C5-C6-O7 1°; C5-C6-O7-H22 -177°; C5-C6-C8-C9 -111° | 0.000 |
| 3 | H17-N1-C2-O3 -171°; N1-C2-C4-C5 -178°; C4-C5-C6-O7 8°; C5-C6-O7-H22 62°; C5-C6-C8-C9 -76° | 0.030 |
| 4 | H17-N1-C2-O3 -161°; N1-C2-C4-C5 24°; C4-C5-C6-O7 -120°; C5-C6-O7-H22 56°; C5-C6-C8-C9 -69° | 0.057 |
| 5 | H17-N1-C2-O3 8°; N1-C2-C4-C5 -22°; C4-C5-C6-O7 -121°; C5-C6-O7-H22 61°; C5-C6-C8-C9 120° | 0.068 |

## NC(=O)/C=C\[C@H](O)c1ccc([N+](=O)[O-])cc1

| conformer | shape | relative energy (eV) |
| --- | --- | --- |
| 1 | H17-N1-C2-O3 -2°; N1-C2-C4-C5 -164°; C4-C5-C6-O7 -70°; C5-C6-O7-H22 70°; C5-C6-C8-C9 -59°; hydrogen bond O7-H···O3 1.90 Å | 0.000 |
| 2 | H17-N1-C2-O3 -2°; N1-C2-C4-C5 -176°; C4-C5-C6-O7 32°; C5-C6-O7-H22 -47°; C5-C6-C8-C9 -83°; hydrogen bond O7-H···O3 1.71 Å | 0.046 |
| 3 | H17-N1-C2-O3 2°; N1-C2-C4-C5 177°; C4-C5-C6-O7 41°; C5-C6-O7-H22 -51°; C5-C6-C8-C9 -68°; hydrogen bond O7-H···O3 1.72 Å | 0.050 |
| 4 | H17-N1-C2-O3 4°; N1-C2-C4-C5 166°; C4-C5-C6-O7 55°; C5-C6-O7-H22 -58°; C5-C6-C8-C9 131°; hydrogen bond O7-H···O3 1.77 Å | 0.054 |
| 5 | H17-N1-C2-O3 5°; N1-C2-C4-C5 170°; C4-C5-C6-O7 -144°; C5-C6-O7-H22 178°; C5-C6-C8-C9 82° | 0.061 |

## O=C(Oc1ccccc1)c1ncco1

| conformer | shape | relative energy (eV) |
| --- | --- | --- |
| 1 | O1-C2-O3-C4 0°; C2-O3-C4-C5 -56°; O1-C2-C10-N11 -176° | 0.000 |
| 2 | O1-C2-O3-C4 0°; C2-O3-C4-C5 -92°; O1-C2-C10-N11 -179° | 0.005 |
| 3 | O1-C2-O3-C4 -1°; C2-O3-C4-C5 -57°; O1-C2-C10-N11 0° | 0.029 |

## CSN1CCC([N+](=O)[O-])CC1

| conformer | shape | relative energy (eV) |
| --- | --- | --- |
| 1 | C1-S2-N3-C4 -67°; C5-C6-N7-O8 119°; S2 on N3 equatorial; N7 on C6 equatorial | 0.000 |
| 2 | C1-S2-N3-C4 -111°; C5-C6-N7-O8 -118°; S2 on N3 equatorial; N7 on C6 equatorial | 0.040 |
| 3 | C1-S2-N3-C4 112°; C5-C6-N7-O8 -118°; S2 on N3 axial; N7 on C6 equatorial | 0.058 |
| 4 | C1-S2-N3-C4 -123°; C5-C6-N7-O8 -65° | 0.292 |